## Heats of reaction, calculated (isolated molecules, 298.15 K, ±0.6 kcal/mol)

reaction: type; reaction enthalpy (kcal/mol)
C#CCNC(=O)C(N)C#C + methane (C) ⇌ aminomethylacetylene (C#CCN) + C#CCNC(C)=O: exchange of groups with methane; 3.6
C#CCNC(=O)C(N)C#C + hydrogen ([H][H]) ⇌ C#CC(N)C(=O)NCC=C: hydrogenation of the C#C bond to C=C; -42.4
C#CCNC(=O)C(N)C#N + methane (C) ⇌ acetylene (C#C) + CCNC(=O)C(N)C#N: exchange of groups with methane; 3.6
C#CCNC(=O)C(N)C#N + water (O) ⇌ aminomethylacetylene (C#CCN) + N#CC(N)C(=O)O: hydrolysis of the C(=O)-N bond; 7.8